Computed conformers (gas phase, atoms numbered as in the SMILES, hydrogens last, machine-learned potential, ±0.004 eV):

C1COCCc2nn[nH]c2C1

conformer: shape | energy above the lowest (eV)
- 1: differs in other angles | 0.000
- 2: differs in other angles | 0.004
- 3: differs in other angles | 0.057
- 4: differs in other angles | 0.192

NCNc1c[nH]nn1

- 1: H9-N1-C2-N3 -65°; N1-C2-N3-C4 78°; C2-N3-C4-C5 163° | 0.000
- 2: H9-N1-C2-N3 78°; N1-C2-N3-C4 -68°; C2-N3-C4-C5 175° | 0.006
- 3: H9-N1-C2-N3 -62°; N1-C2-N3-C4 85°; C2-N3-C4-C5 -19° | 0.046
- 4: H9-N1-C2-N3 -68°; N1-C2-N3-C4 -176°; C2-N3-C4-C5 30° | 0.053
- 5: H9-N1-C2-N3 170°; N1-C2-N3-C4 180°; C2-N3-C4-C5 -24° | 0.068

Cc1c(NC(=O)c2nc(C(F)F)no2)ccc(C=O)c1C(=O)O

- 1: C2-C3-N4-C5 177°; C3-N4-C5-O6 1°; N4-C5-C7-N8 -2°; N8-C9-C10-F11 -60°; C16-C17-C18-O19 177°; hydrogen bond N4-H···N8 2.25 Å | 0.000
- 2: C2-C3-N4-C5 180°; C3-N4-C5-O6 1°; N4-C5-C7-N8 -1°; N8-C9-C10-F11 61°; C16-C17-C18-O19 -176° | 0.065
- 3: C2-C3-N4-C5 176°; C3-N4-C5-O6 1°; N4-C5-C7-N8 -4°; N8-C9-C10-F11 60°; C16-C17-C18-O19 -4°; hydrogen bond N4-H···N8 2.26 Å | 0.113
- 4: C2-C3-N4-C5 -178°; C3-N4-C5-O6 1°; N4-C5-C7-N8 178°; N8-C9-C10-F11 -59°; C16-C17-C18-O19 174° | 0.154

NC(=O)c1ccc2c(Cl)ccc(/C=N/O)c2c1OC(F)(F)F

- 1: H23-N1-C2-O3 -169°; N1-C2-C4-C5 148°; C11-C12-C13-N14 40°; C13-N14-O15-H30 -177°; C16-C17-O18-C19 93° | 0.000
- 2: H23-N1-C2-O3 160°; N1-C2-C4-C5 -47°; C11-C12-C13-N14 40°; C13-N14-O15-H30 -177°; C16-C17-O18-C19 96° | 0.099

NC(=O)c1ccc2c(Cl)ccc(/C=N\O)c2c1OC(F)(F)F

- 1: H23-N1-C2-O3 9°; N1-C2-C4-C5 -149°; C11-C12-C13-N14 -53°; C13-N14-O15-H30 -176°; C16-C17-O18-C19 -93° | 0.000
- 2: H23-N1-C2-O3 -7°; N1-C2-C4-C5 151°; C11-C12-C13-N14 -117°; C13-N14-O15-H30 177°; C16-C17-O18-C19 91° | 0.001

C1CCc2nonc2CNC1

- 1: differs in other angles | 0.000
- 2: differs in other angles | 0.064
- 3: differs in other angles | 0.073
- 4: differs in other angles | 0.144
- 5: differs in other angles | 0.165